# Deprotonation enthalpies of C=C(C)CC(CC=O)C(N)=O (computed, isolated molecules, 298.15 K, ±0.5 kcal/mol)

ion formed,atom,deprotonation enthalpy (kcal/mol)
C=C(C)CC([CH-]C=O)C(N)=O,C,345.2
C=C(C)CC(CC=O)C([NH-])=O,N,353.3
C=C(C)C[C-](CC=O)C(N)=O,C,362.2